## Isomers, computed (isolated molecules, 298.15 K)

### C15H11N5S (±0.9 kcal/mol)

isomer: enthalpy above the lowest of these (kcal/mol)
c1cc(NCc2cnc3snnc3c2)c2cccnc2c1: 0.9
c1cc(SCc2ccnc3[nH]ccc23)c2nncnc2c1: 0.0

### C7H9FO (±0.19 kcal/mol)

O=C[C@H]1C=CCC[C@H]1F: 1.5
O=C[C@H]1C=CCC[C@@H]1F: 0.0

### C10H19NO (±0.2 kcal/mol)

CCC/C(=N/CC1CCC1)OC: 4.4
CCC/C(=N\CC1CCC1)OC: 0.0